## Conformers, computed (isolated molecules, atoms numbered as in the SMILES, hydrogens last, ±0.1 kcal/mol)

### N#C[C@@H](CC(F)(F)F)c1cccs1

conformer  shape                                                   ΔE (kcal/mol)
1          C2-C3-C4-C5 -172°; C3-C4-C5-F6 169°; C2-C3-C9-C10 124°  0.00
2          C2-C3-C4-C5 -71°; C3-C4-C5-F6 63°; C2-C3-C9-C10 128°    0.35
3          C2-C3-C4-C5 72°; C3-C4-C5-F6 -169°; C2-C3-C9-C10 -20°   1.10
4          C2-C3-C4-C5 72°; C3-C4-C5-F6 72°; C2-C3-C9-C10 157°     2.31

### Nc1cncc(OCn2ccc3c2CCCC3)n1

conformer  shape                                                                       ΔE (kcal/mol)
1          H19-N1-C2-C3 162°; C5-C6-O7-C8 -170°; C6-O7-C8-N9 79°; O7-C8-N9-C10 -102°   0.00
2          H19-N1-C2-C3 162°; C5-C6-O7-C8 -170°; C6-O7-C8-N9 76°; O7-C8-N9-C10 -107°   0.02
3          H19-N1-C2-C3 24°; C5-C6-O7-C8 167°; C6-O7-C8-N9 -79°; O7-C8-N9-C10 99°      0.12
4          H19-N1-C2-C3 25°; C5-C6-O7-C8 176°; C6-O7-C8-N9 -177°; O7-C8-N9-C10 -96°    0.77
5          H19-N1-C2-C3 -162°; C5-C6-O7-C8 177°; C6-O7-C8-N9 -178°; O7-C8-N9-C10 -94°  0.80

### C[Si](C)(C)/C=C\[C@@H]1C[C@H]1c1ccncc1

conformer  shape                                                       ΔE (kcal/mol)
1          C1-Si2-C5-C6 -57°; C5-C6-C7-C8 -159°; C8-C9-C10-C11 29°     0.00
2          C1-Si2-C5-C6 -179°; C5-C6-C7-C8 -153°; C8-C9-C10-C11 33°    0.02
3          C1-Si2-C5-C6 -173°; C5-C6-C7-C8 -164°; C8-C9-C10-C11 -154°  0.05
4          C1-Si2-C5-C6 84°; C5-C6-C7-C8 -74°; C8-C9-C10-C11 35°       2.88